## Computed bonds broken and formed (isolated molecules, 298.15 K, bond dissociation enthalpies in kcal/mol, from a machine-learned potential, ±0.5 kcal/mol)

CC(C)N1CC(N)CC1=O + O -> NO + CC(C)N1CCCC1=O
Broken: N-C in CC(C)N1CC(N)CC1=O 84.9, O-H in O 118.6
Formed: N-O in NO 63.6, C-H in CC(C)N1CCCC1=O 98.0
ΔH = 203.5 - 161.6 = 41.9 kcal/mol

CC(C)N1CC(S)CC1=O + O -> CO + CCN1CC(S)CC1=O
Broken: C-C in CC(C)N1CC(S)CC1=O 83.2, O-H in O 118.6
Formed: C-O in CO 91.8, C-H in CCN1CC(S)CC1=O 92.7
ΔH = 201.8 - 184.5 = 17.3 kcal/mol

CC(C)N1CC(c2ccccc2)CC1=O + Cl -> O=C1CC(c2ccccc2)CN1Cl + CCC
Broken: N-C in CC(C)N1CC(c2ccccc2)CC1=O 94.2, Cl-H in Cl 103.0
Formed: N-Cl in O=C1CC(c2ccccc2)CN1Cl 63.8, C-H in CCC 98.4
ΔH = 197.2 - 162.2 = 35.0 kcal/mol

CC1CC(=O)N(C(C)(C)C)C1 + Br -> CC(C)(C)Br + CC1CNC(=O)C1
Broken: C-N in CC1CC(=O)N(C(C)(C)C)C1 91.2, Br-H in Br 87.2
Formed: C-Br in CC(C)(C)Br 71.1, N-H in CC1CNC(=O)C1 108.0
ΔH = 178.4 - 179.1 = -0.7 kcal/mol